Enthalpies of isomers, calculated (isolated molecules, 298.15 K)

**C11H8N6O2 (±3 kJ/mol)**

| isomer | ΔH relative to the lowest isomer listed (kJ/mol) |
| --- | --- |
| NC(=O)COc1nnc2nnc3ccccc3c2n1 | 0.0 |
| O/N=C/c1cc(Oc2nn[nH]n2)cc2ncccc12 | 166.2 |
| O/N=C/c1c2cnccc2nc2c(NO)nncc12 | 252.2 |

**C3H8N2O (±1.2 kJ/mol)**

| isomer | ΔH relative to the lowest isomer listed (kJ/mol) |
| --- | --- |
| N=C(N)CCO | 0.0 |
| N/N=C/CCO | 126.0 |
| NCCCN=O | 235.5 |
| NNC1COC1 | 237.9 |

**C5H8O2S (±0.8 kJ/mol)**

| isomer | ΔH relative to the lowest isomer listed (kJ/mol) |
| --- | --- |
| CS[C@H]1C[C@@H]1C(=O)O | 0.0 |
| CS[C@H]1C[C@H]1C(=O)O | 14.8 |

**C6H13NO4S2 (±1 kJ/mol)**

| isomer | ΔH relative to the lowest isomer listed (kJ/mol) |
| --- | --- |
| CS(=O)(=O)[C@H]1CC[C@H](S(N)(=O)=O)C1 | 0.0 |
| CS(=O)(=O)[C@H]1CC[C@@H](S(N)(=O)=O)C1 | 0.9 |

**C4H11NO3Si (±1.7 kJ/mol)**

| isomer | ΔH relative to the lowest isomer listed (kJ/mol) |
| --- | --- |
| COCO[SiH2]NC(C)=O | 0.0 |
| NCCOC(=O)OC[SiH3] | 208.4 |
| C[Si](C)(C)CO[N+](=O)[O-] | 452.2 |

**C7H12N2O2 (±0.9 kJ/mol)**

| isomer | ΔH relative to the lowest isomer listed (kJ/mol) |
| --- | --- |
| NC(=O)[C@H]1C[C@H](N)CCC1=O | 0.0 |
| NC(=O)[C@H]1C[C@@H](N)CCC1=O | 3.5 |

**C7H14N2O2 (±0.9 kJ/mol)**

| isomer | ΔH relative to the lowest isomer listed (kJ/mol) |
| --- | --- |
| COCCN(C)/C=C/C(N)=O | 0.0 |
| COCCN(C)/C=C\C(N)=O | 20.8 |

**C11H11ClO (±1 kJ/mol)**

| isomer | ΔH relative to the lowest isomer listed (kJ/mol) |
| --- | --- |
| O=C(/C=C/Cc1ccccc1)CCl | 0.0 |
| O=C(/C=C\Cc1ccccc1)CCl | 8.4 |